Conformers, calculated (isolated molecules, atoms numbered as in the SMILES, hydrogens last, machine-learned potential, ±0.4 kJ/mol):

O=C(O)CC[C@@H](F)[C@H]1CO1:

conformer: shape, energy above the lowest (kJ/mol)
1: O1-C2-O3-H11 0°; O1-C2-C4-C5 4°; C2-C4-C5-C6 70°; C4-C5-C6-F7 59°; C5-C6-C8-C9 -133°, 0.0
2: O1-C2-O3-H11 0°; O1-C2-C4-C5 7°; C2-C4-C5-C6 71°; C4-C5-C6-F7 60°; C5-C6-C8-C9 91°, 0.5
3: O1-C2-O3-H11 2°; O1-C2-C4-C5 -13°; C2-C4-C5-C6 -84°; C4-C5-C6-F7 -67°; C5-C6-C8-C9 -143°, 1.3
4: O1-C2-O3-H11 0°; O1-C2-C4-C5 -4°; C2-C4-C5-C6 179°; C4-C5-C6-F7 58°; C5-C6-C8-C9 90°, 4.2
5: O1-C2-O3-H11 0°; O1-C2-C4-C5 5°; C2-C4-C5-C6 178°; C4-C5-C6-F7 -61°; C5-C6-C8-C9 -143°, 5.1

O=C(O)CC[C@@H](F)c1ccc(Cl)cc1:

1: O1-C2-O3-H15 0°; O1-C2-C4-C5 5°; C2-C4-C5-C6 71°; C4-C5-C6-F7 62°; C5-C6-C8-C9 79°, 0.0
2: O1-C2-O3-H15 0°; O1-C2-C4-C5 -27°; C2-C4-C5-C6 -86°; C4-C5-C6-F7 -66°; C5-C6-C8-C9 77°, 4.1
3: O1-C2-O3-H15 0°; O1-C2-C4-C5 7°; C2-C4-C5-C6 -179°; C4-C5-C6-F7 -62°; C5-C6-C8-C9 -109°, 4.1
4: O1-C2-O3-H15 -1°; O1-C2-C4-C5 84°; C2-C4-C5-C6 -66°; C4-C5-C6-F7 176°; C5-C6-C8-C9 100°, 5.4
5: O1-C2-O3-H15 0°; O1-C2-C4-C5 -5°; C2-C4-C5-C6 178°; C4-C5-C6-F7 59°; C5-C6-C8-C9 -102°, 5.5

O=C(O)CC[C@@H](F)c1ccc([N+](=O)[O-])cc1:

1: O1-C2-O3-H17 0°; O1-C2-C4-C5 4°; C2-C4-C5-C6 71°; C4-C5-C6-F7 62°; C5-C6-C8-C9 78°, 0.0
2: O1-C2-O3-H17 0°; O1-C2-C4-C5 9°; C2-C4-C5-C6 -62°; C4-C5-C6-F7 -172°; C5-C6-C8-C9 100°, 4.1
3: O1-C2-O3-H17 -1°; O1-C2-C4-C5 -23°; C2-C4-C5-C6 -86°; C4-C5-C6-F7 -64°; C5-C6-C8-C9 78°, 4.3
4: O1-C2-O3-H17 0°; O1-C2-C4-C5 6°; C2-C4-C5-C6 -179°; C4-C5-C6-F7 -62°; C5-C6-C8-C9 -110°, 5.4
5: O1-C2-O3-H17 0°; O1-C2-C4-C5 -4°; C2-C4-C5-C6 178°; C4-C5-C6-F7 59°; C5-C6-C8-C9 78°, 6.2

O=C[C@@H](F)CB(O)O:

1: O1-C2-C3-F4 178°; C2-C3-C5-B6 74°; C3-C5-B6-O7 148°; C5-B6-O7-H13 177°; C5-B6-O8-H14 -4°; hydrogen bond O8-H···O1 1.84 Å, 0.0
2: O1-C2-C3-F4 179°; C2-C3-C5-B6 -63°; C3-C5-B6-O7 26°; C5-B6-O7-H13 178°; C5-B6-O8-H14 3°, 12.6
3: O1-C2-C3-F4 -169°; C2-C3-C5-B6 173°; C3-C5-B6-O7 147°; C5-B6-O7-H13 -3°; C5-B6-O8-H14 -179°, 13.2
4: O1-C2-C3-F4 -179°; C2-C3-C5-B6 -63°; C3-C5-B6-O7 24°; C5-B6-O7-H13 179°; C5-B6-O8-H14 -178°, 21.7

O=C[C@@H](F)CC(F)(F)F:

1: O1-C2-C3-F4 -162°; C2-C3-C5-C6 166°; C3-C5-C6-F7 63°, 0.0
2: O1-C2-C3-F4 179°; C2-C3-C5-C6 -69°; C3-C5-C6-F7 46°, 3.9
3: O1-C2-C3-F4 -140°; C2-C3-C5-C6 105°; C3-C5-C6-F7 -176°, 7.4
4: O1-C2-C3-F4 -5°; C2-C3-C5-C6 164°; C3-C5-C6-F7 -58°, 10.1
5: O1-C2-C3-F4 -11°; C2-C3-C5-C6 71°; C3-C5-C6-F7 174°, 12.0

O=CC[C@@H](F)C(=O)O:

1: O1-C2-C3-C4 -6°; C2-C3-C4-F5 -65°; C3-C4-C6-O7 54°; C4-C6-O8-H13 10°, 0.0
2: O1-C2-C3-C4 11°; C2-C3-C4-F5 75°; C3-C4-C6-O7 53°; C4-C6-O8-H13 1°, 0.6
3: O1-C2-C3-C4 -9°; C2-C3-C4-F5 -68°; C3-C4-C6-O7 46°; C4-C6-O8-H13 -179°, 0.9
4: O1-C2-C3-C4 11°; C2-C3-C4-F5 76°; C3-C4-C6-O7 48°; C4-C6-O8-H13 -178°, 1.4
5: O1-C2-C3-C4 -140°; C2-C3-C4-F5 65°; C3-C4-C6-O7 60°; C4-C6-O8-H13 -180°, 5.9